Electron affinities of radicals (computed, gas phase, 298.15 K, from a machine-learned potential, ±0.5 kcal/mol)

| radical | anion | electron affinity (kcal/mol) |
| --- | --- | --- |
| O=C([N]CS)c1cccc(C2CC2)c1 | O=C([N-]CS)c1cccc(C2CC2)c1 | 74.3 |
| O=C(NC[S])c1cccc(C2CC2)c1 | O=C(NC[S-])c1cccc(C2CC2)c1 | 59.6 |
| N#C[CH]OP(=O)(O)O | N#C[CH-]OP(=O)(O)O | 51.1 |
| N#CCOP([O])(=O)O | N#CCOP(=O)([O-])O | 113.0 |
| CC(N)CCC[O] | CC(N)CCC[O-] | 44.8 |
| [C]#CCCC(O)C(O)C=C | [C-]#CCCC(O)C(O)C=C | 80.5 |
| C#CCCC([O])C(O)C=C | C#CCCC([O-])C(O)C=C | 66.4 |
| C#CCCC(O)C([O])C=C | C#CCCC(O)C([O-])C=C | 66.1 |